Computed conformers (isolated molecules, atoms numbered as in the SMILES, hydrogens last, from a machine-learned potential, ±0.004 eV)

CS(=O)(=O)c1cc2cccc(CO)c2[nH]1

conformer: shape | relative energy (eV)
1: C1-S2-C5-C6 -91°; C10-C11-C12-O13 -137°; C11-C12-O13-H25 63° | 0.000
2: C1-S2-C5-C6 85°; C10-C11-C12-O13 -144°; C11-C12-O13-H25 -178°; hydrogen bond N15-H···O13 2.27 Å | 0.050

C#C/C=C(\C)CNc1[nH]nnc1[Si](C)(C)C

1: C3-C4-C6-N7 131°; C4-C6-N7-C8 -77°; C6-N7-C8-N9 32°; N11-C12-Si13-C14 -171° | 0.000
2: C3-C4-C6-N7 8°; C4-C6-N7-C8 86°; C6-N7-C8-N9 -40°; N11-C12-Si13-C14 177° | 0.006
3: C3-C4-C6-N7 128°; C4-C6-N7-C8 -77°; C6-N7-C8-N9 38°; N11-C12-Si13-C14 -2° | 0.034
4: C3-C4-C6-N7 132°; C4-C6-N7-C8 -76°; C6-N7-C8-N9 30°; N11-C12-Si13-C14 2° | 0.035
5: C3-C4-C6-N7 9°; C4-C6-N7-C8 85°; C6-N7-C8-N9 -41°; N11-C12-Si13-C14 6° | 0.041

CS[C@@H]1CC[C@@H]2C[C@@H]3CCC[C@@H]3OCC[C@@]2(C[C@@H]2CSCN2)C1

1: C1-S2-C3-C4 -167°; C15-C16-C17-C18 64°; C16-C17-C18-C19 -154° | 0.000
2: C1-S2-C3-C4 71°; C15-C16-C17-C18 -175°; C16-C17-C18-C19 -81° | 0.087
3: C1-S2-C3-C4 71°; C15-C16-C17-C18 -173°; C16-C17-C18-C19 -77° | 0.097
4: C1-S2-C3-C4 -58°; C15-C16-C17-C18 171°; C16-C17-C18-C19 -161° | 0.119
5: C1-S2-C3-C4 -59°; C15-C16-C17-C18 -35°; C16-C17-C18-C19 -151° | 0.136

CS[C@@H]1CC[C@@H]2C[C@@H]3CCC[C@H]3OCC[C@]2(C[C@H]2CSCN2)C1

1: C1-S2-C3-C4 -66°; C15-C16-C17-C18 -49°; C16-C17-C18-C19 169°; S2 on C3 equatorial; C7 on C6 axial; C15 on C16 equatorial; C17 on C16 axial | 0.000
2: C1-S2-C3-C4 -67°; C15-C16-C17-C18 55°; C16-C17-C18-C19 58°; S2 on C3 equatorial; C7 on C6 axial; C15 on C16 equatorial; C17 on C16 axial | 0.150
3: C1-S2-C3-C4 65°; C15-C16-C17-C18 56°; C16-C17-C18-C19 58°; S2 on C3 equatorial; C7 on C6 axial; C15 on C16 equatorial; C17 on C16 axial | 0.173
4: C1-S2-C3-C4 -166°; C15-C16-C17-C18 -67°; C16-C17-C18-C19 -82°; S2 on C3 equatorial; C7 on C6 axial; C15 on C16 equatorial; C17 on C16 axial | 0.200
5: C1-S2-C3-C4 -66°; C15-C16-C17-C18 -38°; C16-C17-C18-C19 -177°; S2 on C3 equatorial; C7 on C6 axial; C15 on C16 equatorial; C17 on C16 axial | 0.204

CS[C@@H]1CC[C@@H]2C[C@H]3CCC[C@H]3OCC[C@]2(C[C@H]2CSCN2)C1

1: C1-S2-C3-C4 -164°; C15-C16-C17-C18 -163°; C16-C17-C18-C19 168° | 0.000
2: C1-S2-C3-C4 -164°; C15-C16-C17-C18 -60°; C16-C17-C18-C19 149° | 0.017
3: C1-S2-C3-C4 -58°; C15-C16-C17-C18 -59°; C16-C17-C18-C19 153° | 0.078
4: C1-S2-C3-C4 -67°; C15-C16-C17-C18 81°; C16-C17-C18-C19 -176°; S2 on C3 equatorial; C7 on C6 axial; C15 on C16 equatorial; C17 on C16 axial; hydrogen bond N22-H···O13 2.09 Å | 0.124
5: C1-S2-C3-C4 62°; C15-C16-C17-C18 81°; C16-C17-C18-C19 -176°; S2 on C3 equatorial; C7 on C6 axial; C15 on C16 equatorial; C17 on C16 axial; hydrogen bond N22-H···O13 2.11 Å | 0.148

C[S@@](=O)NC(=O)N[C@@H]1CO1

1: C1-S2-N4-C5 177°; S2-N4-C5-O6 -145°; N4-C5-N7-C8 -177°; C5-N7-C8-C9 -177°; hydrogen bond N7-H···O3 2.11 Å | 0.000
2: C1-S2-N4-C5 72°; S2-N4-C5-O6 0°; N4-C5-N7-C8 -15°; C5-N7-C8-C9 147° | 0.046
3: C1-S2-N4-C5 161°; S2-N4-C5-O6 -25°; N4-C5-N7-C8 -31°; C5-N7-C8-C9 146°; hydrogen bond N4-H···O10 2.19 Å | 0.054
4: C1-S2-N4-C5 87°; S2-N4-C5-O6 -23°; N4-C5-N7-C8 -172°; C5-N7-C8-C9 178° | 0.064